Computed isomers of C11H10O (isolated molecules, 298.15 K, from a machine-learned potential, ±0.9 kJ/mol)

isomer	enthalpy above the lowest of these (kJ/mol)
C#C[C@H](O)/C=C/c1ccccc1	0
C#C[C@H](O)/C=C\c1ccccc1	9